Distorted molecules: calculated positions (Å) and forces (eV/Å, ±0.009); atoms in the order of the SMILES, hydrogens last

O=c1cc(-c2cccs2)cc[nH]1:

Energy above the relaxed shape: 1.610 eV

19
positions, forces
O -1.269 2.917 -2.472 0.483 -3.132 2.047
C -0.971 1.764 -1.981 0.215 3.163 -3.129
C -0.486 1.493 -0.642 -0.259 -1.121 -0.016
C -0.099 0.223 -0.260 -1.185 -1.210 -1.154
C 0.211 -0.202 1.135 -0.566 2.415 -2.964
C 0.982 -1.227 1.472 0.618 -0.269 2.709
C 1.252 -1.124 2.938 0.883 -3.718 -4.579
C 0.712 -0.153 3.556 -2.579 3.451 -4.442
S -0.179 0.927 2.349 0.806 -1.214 1.917
C -0.172 -0.864 -1.295 0.581 0.842 3.893
C -0.574 -0.565 -2.500 -0.028 -0.680 -4.488
N -0.904 0.710 -2.909 0.079 -0.428 1.912
H -0.539 2.323 0.033 0.135 0.218 0.227
H 1.346 -2.005 0.822 0.088 0.070 0.060
H 1.740 -1.957 3.298 1.200 -1.278 1.515
H 0.653 0.138 4.474 -0.080 1.375 5.387
H -0.011 -1.887 -0.976 0.182 0.178 -0.272
H -0.490 -1.341 -3.339 -0.563 1.235 1.333
H -1.189 0.909 -3.852 -0.010 0.099 0.042

OB(O)CN=C=S:

Energy above the relaxed shape: 0.076 eV

11
positions, forces
O 0.977 -1.641 -0.157 -0.677 0.786 0.485
B 0.331 -0.851 0.768 0.186 -0.028 -0.146
O 0.406 -1.161 2.083 -0.483 0.747 -0.152
C -0.518 0.464 0.397 -0.725 -1.002 0.208
N -0.476 0.726 -1.004 0.022 0.507 -1.179
C -0.405 1.540 -1.881 -0.040 -0.632 0.935
S -0.304 2.542 -3.085 0.014 0.175 -0.310
H 0.784 -1.281 -1.025 0.168 -0.120 -0.291
H 0.956 -1.912 2.231 0.526 -0.830 0.236
H -1.591 0.292 0.686 0.943 0.198 -0.128
H -0.156 1.334 0.924 0.067 0.198 0.343

C#CC[C@H](C=C)SC=C:

Energy above the relaxed shape: 1.800 eV

19
positions, forces
C 1.627 -0.850 -3.292 1.772 2.369 -12.803
C 1.449 -0.975 -2.181 -1.570 -1.850 8.965
C 1.207 -1.326 -0.778 3.772 -1.339 0.103
C 0.330 -0.379 -0.129 -5.470 0.217 -0.588
C 0.684 1.037 -0.143 -1.047 2.387 -1.419
C -0.055 2.079 -0.736 6.386 -3.044 4.250
S -0.055 -0.967 1.558 0.265 -0.137 0.167
C -1.385 0.086 1.995 0.638 -0.886 0.297
C -2.259 -0.228 2.938 0.421 -3.226 0.394
H 1.763 -0.575 -4.460 -0.373 -0.997 3.791
H 0.898 -2.405 -0.662 0.147 1.239 -0.148
H 2.223 -1.210 -0.244 -1.150 -0.564 -0.714
H -0.685 -0.486 -0.712 1.458 0.316 1.047
H 1.614 1.222 0.358 0.407 0.527 0.164
H 0.416 3.004 -0.575 -0.233 1.363 -0.380
H -0.901 1.837 -1.153 -4.414 -0.563 -2.379
H -1.349 1.030 1.543 -0.105 1.265 -0.617
H -2.249 -1.309 3.368 -0.108 2.189 -0.605
H -3.036 0.426 3.200 -0.798 0.733 0.474

NC/C=C/c1cccs1:

Energy above the relaxed shape: 7.072 eV

18
positions, forces
N -1.872 -0.604 -3.230 7.084 9.273 -12.208
C -1.129 0.496 -2.516 0.101 4.277 -3.302
C -0.238 0.094 -1.465 -1.905 3.511 5.057
C -0.359 0.717 -0.203 10.829 -13.472 -5.541
C 0.262 -0.066 1.048 -5.750 6.313 -5.007
C 0.076 0.511 2.199 -2.349 3.415 7.124
C 1.011 0.084 3.183 3.207 -3.355 0.265
C 2.022 -0.896 2.653 -6.786 5.376 -3.076
S 1.558 -0.808 0.830 8.300 -6.078 1.357
H -0.963 -1.075 -3.640 -2.655 0.653 0.314
H -2.014 -1.090 -2.584 -3.773 -10.115 12.423
H -0.394 1.075 -3.251 -1.690 -1.310 0.599
H -1.795 1.408 -2.211 0.741 -2.078 -0.212
H 0.639 -0.429 -1.576 1.494 -1.825 -0.747
H -0.968 1.221 0.145 -10.898 9.096 4.773
H -0.748 1.354 2.580 2.091 -2.467 -1.649
H 1.098 0.264 4.285 -0.614 0.255 -1.263
H 2.826 -1.307 3.093 2.573 -1.470 1.092